Isomers of C11H11ClO, computed (isolated molecules, 298.15 K, ±2 kJ/mol):

isomer                       enthalpy above the lowest of these (kJ/mol)
CC(=O)/C=C/c1cccc(CCl)c1     0
ClC1=CCC[C@@H]1Oc1ccccc1     45
O=C=C(CCl)CCc1ccccc1         48
C=COCC(=C)c1ccc(Cl)cc1       112
C=C[C@@H](O/C=C\Cl)c1ccccc1  130